Computed electron affinities of radicals (isolated molecules, 298.15 K, ±2 kJ/mol)

radical                              anion                                 electron affinity (kJ/mol)
[O]C(=O)c1nnc[nH]1                   O=C([O-])c1nnc[nH]1                   408
O=C(O)C1=NN=C[N]1                    O=C(O)c1nnc[n-]1                      422
[O]C(=O)c1nncc(B(O)O)c1C(F)F         O=C([O-])c1nncc(B(O)O)c1C(F)F         392
[O]B(O)c1cnnc(C(=O)O)c1C(F)F         O=C(O)c1nncc(B([O-])O)c1C(F)F         397
[O]C(=O)c1nnco1                      O=C([O-])c1nnco1                      412
[O]C(=O)c1nncs1                      O=C([O-])c1nncs1                      409
[O]C(=O)c1nnno1                      O=C([O-])c1nnno1                      452
[O]C(=O)c1nnsn1                      O=C([O-])c1nnsn1                      398
[O]C(=O)c1noc2ccccc12                O=C([O-])c1noc2ccccc12                394
[O]C(=O)c1oc(NCc2ccccc2)c2ccccc12    O=C([O-])c1oc(NCc2ccccc2)c2ccccc12    296
O=C(O)c1oc([N]Cc2ccccc2)c2ccccc12    O=C(O)c1oc([N-]Cc2ccccc2)c2ccccc12    225
[O]C(=O)c1ocnc1Br                    O=C([O-])c1ocnc1Br                    395
[O]C(=O)c1onnc1C=C(c1ccc[nH]1)C(F)F  O=C([O-])c1onnc1C=C(c1ccc[nH]1)C(F)F  454
O=C(O)c1onnc1C=C(C1=CC=C[N]1)C(F)F   O=C(O)c1onnc1C=C(c1ccc[n-]1)C(F)F     280
[O]C(=O)n1ccc(F)c1                   O=C([O-])n1ccc(F)c1                   420
[O]C(=O)n1cccn1                      O=C([O-])n1cccn1                      406